# Conformers, computed (gas phase, atoms numbered as in the SMILES, hydrogens last, from a machine-learned potential, ±0.4 kJ/mol)

## CC(C)(C)[C@@H]1C[C@@H](OC(F)(F)F)[C@H]2CCCCC[C@@H]21

| conformer | shape | energy above the lowest (kJ/mol) |
| --- | --- | --- |
| 1 | C1-C2-C5-C6 60°; C6-C7-O8-C9 -113°; C7-O8-C9-F10 177° | 0.00 |
| 2 | C1-C2-C5-C6 -175°; C6-C7-O8-C9 -106°; C7-O8-C9-F10 -63° | 0.86 |
| 3 | C1-C2-C5-C6 -177°; C6-C7-O8-C9 -68°; C7-O8-C9-F10 81° | 2.70 |
| 4 | C1-C2-C5-C6 65°; C6-C7-O8-C9 -102°; C7-O8-C9-F10 57° | 5.90 |
| 5 | C1-C2-C5-C6 70°; C6-C7-O8-C9 -143°; C7-O8-C9-F10 66° | 13.22 |

## CC(C)(C)[C@@H]1C[C@@H](OC(F)(F)F)CC[C@@H](OC(F)(F)F)CN1

| conformer | shape | energy above the lowest (kJ/mol) |
| --- | --- | --- |
| 1 | C1-C2-C5-C6 -47°; C6-C7-O8-C9 -120°; C7-O8-C9-F10 -179°; C14-C15-O16-C17 -121°; C15-O16-C17-F18 61° | 0.00 |
| 2 | C1-C2-C5-C6 -44°; C6-C7-O8-C9 -73°; C7-O8-C9-F10 -41°; C14-C15-O16-C17 -112°; C15-O16-C17-F18 179° | 5.31 |
| 3 | C1-C2-C5-C6 -62°; C6-C7-O8-C9 -104°; C7-O8-C9-F10 58°; C14-C15-O16-C17 -105°; C15-O16-C17-F18 -62° | 6.62 |
| 4 | C1-C2-C5-C6 -170°; C6-C7-O8-C9 -146°; C7-O8-C9-F10 64°; C14-C15-O16-C17 -130°; C15-O16-C17-F18 -58° | 9.73 |
| 5 | C1-C2-C5-C6 -60°; C6-C7-O8-C9 -104°; C7-O8-C9-F10 58°; C14-C15-O16-C17 -106°; C15-O16-C17-F18 178° | 10.62 |

## CC(C)(C)[C@@H]1C[C@H](OC(F)(F)F)CC[C@@H](OC(F)(F)F)CN1

| conformer | shape | energy above the lowest (kJ/mol) |
| --- | --- | --- |
| 1 | C1-C2-C5-C6 58°; C6-C7-O8-C9 120°; C7-O8-C9-F10 -61°; C14-C15-O16-C17 -121°; C15-O16-C17-F18 62° | 0.00 |
| 2 | C1-C2-C5-C6 179°; C6-C7-O8-C9 116°; C7-O8-C9-F10 -179°; C14-C15-O16-C17 -108°; C15-O16-C17-F18 -62° | 6.41 |
| 3 | C1-C2-C5-C6 180°; C6-C7-O8-C9 125°; C7-O8-C9-F10 -62°; C14-C15-O16-C17 -118°; C15-O16-C17-F18 60° | 6.54 |
| 4 | C1-C2-C5-C6 -64°; C6-C7-O8-C9 110°; C7-O8-C9-F10 -178°; C14-C15-O16-C17 -127°; C15-O16-C17-F18 62° | 10.66 |